Dissociation curves (calculated, isolated molecules, molecules kept rigid in the shapes that they have in contact, zero with the same shapes far apart, ±0.1 kcal/mol)

**CC(=O)[O-] and CS(C)=O, O···H**

distance (Å): energy (kcal/mol)
1.64: -14.2
1.84: -20.0
2.04: -21.3
2.24: -20.6
2.44: -19.0
2.74: -16.4
3.04: -13.9
3.54: -10.7
4.04: -8.4
5.04: -5.7
6.04: -4.0
8.04: -2.4

**CB(C)C and OC=O, B···O**

1.93: -2.2
2.13: -4.8
2.33: -5.4
2.53: -5.1
2.73: -4.4
3.03: -3.2
3.33: -2.3
3.83: -1.2
4.33: -0.7
5.33: -0.2
6.33: -0.1
8.33: 0.0